# Geometry (computed, isolated molecules, Å, at the energy minimum)

40
C15H18N6O
H 0.8975 1.1182 5.6128
C 1.1424 0.0743 3.7434
C -1.7121 -0.5465 1.2577
C 2.0350 0.5893 -4.0751
H 0.5922 0.9593 -5.6317
N -1.4830 0.7669 3.2372
H -3.0148 0.1362 -0.3233
N 3.0720 -1.0921 3.2913
C -2.7255 -1.5024 1.8901
C 2.0721 0.0567 -2.6727
H -1.4015 0.8591 -4.2030
O 1.5430 -1.2792 -2.5037
N -0.4466 0.0825 -2.5345
C 0.4310 0.8443 4.6790
H -1.0941 -1.1151 0.5713
C -0.8410 0.0366 2.3469
H -1.4373 1.8280 5.0075
H -1.0626 0.4625 -1.8320
H 0.4730 -0.6448 -4.9077
N 0.7691 -0.0683 -0.5260
H 1.8830 -1.8068 -0.3216
H -3.0891 1.1073 1.1544
N 2.6482 -1.3035 2.0175
C 0.6514 0.4085 -4.6938
C 1.3490 -0.9795 0.1427
C -2.4231 0.5622 0.4877
H -2.2277 -2.3095 2.4280
H 2.2942 1.6505 -4.0401
H 2.8000 0.0880 -4.6700
C 0.8166 -0.1824 -1.9521
H -0.2132 1.9648 -3.5039
C 1.4705 -0.8701 1.6138
H -1.7053 1.2705 0.0736
N 2.3973 -0.3560 4.0966
C -0.8476 1.2026 4.3512
C -0.4176 0.9116 -3.7399
H -3.3651 -0.9662 2.5891
H 2.9674 0.2491 -2.0886
C 0.5506 -0.2615 2.5147
H -3.3485 -1.9452 1.1135

Structure: CC(C)c1nccc2nnnc(/C=N/[C@@]34NCCC[C@@H]3O4)c12

42
C14H23N3O2
C 3.5625 -0.2196 -1.6958
C -3.3216 -0.9250 0.3245
H 1.5186 -0.8898 -1.8556
H -2.5849 0.4634 1.7994
H 0.8522 -0.4125 1.2341
C -1.3651 0.6247 0.0555
H -2.9034 -1.5274 -0.4864
C 1.5312 1.1879 -2.2352
H 3.5182 1.5390 -0.4571
C -4.0605 -1.8225 1.3120
H -1.1800 -2.5313 3.0733
H 3.8564 -1.2679 -1.6016
C 0.5759 3.0674 -1.5603
C 3.6989 0.4681 -0.3399
H 0.0975 3.8914 -1.0602
H 3.0671 0.4587 1.7001
C 2.8129 -0.0769 0.7727
H -2.6394 -3.4436 1.3209
H 0.6500 3.8209 -3.5376
H 3.0447 -1.1318 0.9328
H 2.2454 -0.4111 -3.3929
H 4.7344 0.3740 -0.0056
H -4.0010 -0.1952 -0.1195
H -4.8258 -2.4078 0.8021
C -3.0698 -2.7325 2.0291
N 0.8449 3.0890 -2.8815
C 1.0083 1.8456 -1.0912
H 1.4135 2.0612 1.0007
C 2.1660 -0.1602 -2.3355
O -0.4503 1.4314 0.7845
C -1.9481 -1.9030 2.6268
O -1.2956 -1.1284 1.6343
N 1.4277 1.9578 -3.3181
C 0.8879 1.3670 0.3305
H 4.2757 0.2467 -2.3788
H -3.5625 -3.3046 2.8169
H -2.0308 1.2671 -0.5272
H -4.5725 -1.1972 2.0490
H -2.3454 -1.2380 3.4047
H -0.8379 -0.0442 -0.6267
N 1.3853 0.0089 0.4812
C -2.1805 -0.1996 1.0211

Structure: c1[nH]nc2c1[C@@H](OC[C@H]1CCCCO1)NCCCC2

23
C10H10O3
H -0.2955 -1.6775 3.7746
H -0.9941 0.4025 0.4309
C -1.0650 -2.0537 1.7453
H 2.6582 3.8666 -2.3159
C -0.4517 -1.2456 2.7952
H -1.3556 -3.0703 1.9887
C 2.0883 1.7293 -1.8842
C -0.3982 -0.3878 -0.0101
O 0.3762 2.3039 -0.5722
H 0.5264 4.3624 -0.6834
O -1.8257 -1.0598 2.4353
H -0.0748 -2.5057 -0.0935
C -2.1116 -2.0837 -0.4726
O -2.2409 -2.9787 -1.2702
H 2.7935 1.1268 -2.4286
C -0.8196 -1.7969 0.2718
C 0.9668 3.4429 -1.0211
H 1.2364 -0.8689 -1.2446
H -2.9498 -1.4070 -0.2313
C 1.0700 1.2599 -1.1084
C 0.6438 -0.0819 -0.7936
H 0.2048 -0.4321 2.5145
C 2.0180 3.1552 -1.8266

Structure: O=C[C@@H](/C=C/c1ccco1)[C@H]1CO1